Conformers, computed (isolated molecules, atoms numbered as in the SMILES, hydrogens last, ±0.004 eV):

CC(=O)COC(=O)c1c(C(F)(F)F)[nH]c(NCC(F)(F)F)c1C:

conformer: shape, relative energy (eV)
- 1: C1-C2-C4-O5 4°; C2-C4-O5-C6 81°; C4-O5-C6-O7 0°; O5-C6-C8-C9 4°; C8-C9-C10-F11 179°, 0.000
- 2: C1-C2-C4-O5 -172°; C2-C4-O5-C6 71°; C4-O5-C6-O7 7°; O5-C6-C8-C9 0°; C8-C9-C10-F11 180°, 0.010
- 3: C1-C2-C4-O5 -171°; C2-C4-O5-C6 70°; C4-O5-C6-O7 5°; O5-C6-C8-C9 -5°; C8-C9-C10-F11 -57°, 0.022
- 4: C1-C2-C4-O5 -168°; C2-C4-O5-C6 73°; C4-O5-C6-O7 9°; O5-C6-C8-C9 -161°; C8-C9-C10-F11 171°, 0.032
- 5: C1-C2-C4-O5 -170°; C2-C4-O5-C6 72°; C4-O5-C6-O7 8°; O5-C6-C8-C9 -171°; C8-C9-C10-F11 176°, 0.043

CC(=O)COC(=O)c1csnn1:

- 1: C1-C2-C4-O5 177°; C2-C4-O5-C6 -72°; C4-O5-C6-O7 -6°; O5-C6-C8-C9 -174°, 0.000
- 2: C1-C2-C4-O5 5°; C2-C4-O5-C6 79°; C4-O5-C6-O7 -1°; O5-C6-C8-C9 -179°, 0.010
- 3: C1-C2-C4-O5 13°; C2-C4-O5-C6 -173°; C4-O5-C6-O7 0°; O5-C6-C8-C9 -179°, 0.020
- 4: C1-C2-C4-O5 170°; C2-C4-O5-C6 -72°; C4-O5-C6-O7 -7°; O5-C6-C8-C9 -11°, 0.028
- 5: C1-C2-C4-O5 3°; C2-C4-O5-C6 79°; C4-O5-C6-O7 -2°; O5-C6-C8-C9 -5°, 0.058

CC(=O)COC(=O)n1cc(CN(B(O)O)C(C)=O)c(NO)n1:

- 1: C1-C2-C4-O5 175°; C2-C4-O5-C6 -72°; C4-O5-C6-O7 -7°; O5-C6-N8-C9 178°; C9-C10-C11-N12 -85°; hydrogen bond N20-H···O14 2.08 Å, 0.000
- 2: C1-C2-C4-O5 174°; C2-C4-O5-C6 -71°; C4-O5-C6-O7 -7°; O5-C6-N8-C9 180°; C9-C10-C11-N12 -141°, 0.034
- 3: C1-C2-C4-O5 -177°; C2-C4-O5-C6 72°; C4-O5-C6-O7 7°; O5-C6-N8-C9 -180°; C9-C10-C11-N12 13°, 0.074
- 4: C1-C2-C4-O5 0°; C2-C4-O5-C6 -180°; C4-O5-C6-O7 0°; O5-C6-N8-C9 0°; C9-C10-C11-N12 99°; hydrogen bond N20-H···O15 2.28 Å, 0.092
- 5: C1-C2-C4-O5 -7°; C2-C4-O5-C6 85°; C4-O5-C6-O7 0°; O5-C6-N8-C9 -1°; C9-C10-C11-N12 93°; hydrogen bond N20-H···O14 2.25 Å, 0.251

CC(=O)COC(=O)n1ccc(OC(F)(F)F)n1:

- 1: C1-C2-C4-O5 -175°; C2-C4-O5-C6 71°; C4-O5-C6-O7 7°; O5-C6-N8-C9 179°; C10-C11-O12-C13 174°, 0.000
- 2: C1-C2-C4-O5 11°; C2-C4-O5-C6 -172°; C4-O5-C6-O7 0°; O5-C6-N8-C9 180°; C10-C11-O12-C13 179°, 0.015
- 3: C1-C2-C4-O5 -179°; C2-C4-O5-C6 72°; C4-O5-C6-O7 8°; O5-C6-N8-C9 178°; C10-C11-O12-C13 1°, 0.016
- 4: C1-C2-C4-O5 10°; C2-C4-O5-C6 -172°; C4-O5-C6-O7 1°; O5-C6-N8-C9 -180°; C10-C11-O12-C13 -9°, 0.035
- 5: C1-C2-C4-O5 173°; C2-C4-O5-C6 -71°; C4-O5-C6-O7 -9°; O5-C6-N8-C9 -5°; C10-C11-O12-C13 -179°, 0.054